Calculated reaction energies (gas phase, 298.15 K, ±3 kJ/mol)

reaction: type | heat of reaction (kJ/mol)
CC(=O)OC1OC1(Cl)S(C)(=O)=O + Cl → CC(=O)OC1OC1S(C)(=O)=O + ClCl: reverse of the chlorination of a saturated carbon | 111.1
CC(=O)OC(O)C(O)S(C)(=O)=O → CC(=O)OC1OC1S(C)(=O)=O + O: reverse of the opening of the epoxide with water | 133.0
CS(=O)(=O)C1OC1OC(=O)CCl + Cl → CC(=O)OC1OC1S(C)(=O)=O + ClCl: reverse of the chlorination of a saturated carbon | 91.6
CC(=O)O + CS(=O)(=O)C1OC1O → CC(=O)OC1OC1S(C)(=O)=O + O: reverse of the hydrolysis of the C(=O)-O bond | 15.8
CC(=O)OC(O)C(O)c1ccc(Cl)cc1 → CC(=O)OC1OC1c1ccc(Cl)cc1 + O: reverse of the opening of the epoxide with water | 113.1
CC(=O)OC1OC1c1ccc(Cl)c([N+](=O)[O-])c1 + O → CC(=O)OC1OC1c1ccc(Cl)cc1 + O[N+](=O)[O-]: reverse of the nitration of the aromatic ring with nitric acid | 93.7
CC(=O)OC1OC1c1ccc(Cl)c(Cl)c1 + Cl → CC(=O)OC1OC1c1ccc(Cl)cc1 + ClCl: reverse of the chlorination of the aromatic ring | 113.0
CC(=O)OC1OC1c1ccc(Cl)cc1[N+](=O)[O-] + O → CC(=O)OC1OC1c1ccc(Cl)cc1 + O[N+](=O)[O-]: reverse of the nitration of the aromatic ring with nitric acid | 110.2
CC(C)C1OC1C(C)(C)C → CC(C)(C)C1OC1C1CC1 + [H][H]: reverse of the opening of the three-membered ring with hydrogen | 158.6
CC(C)(CCl)C1OC1C1CC1 + Cl → CC(C)(C)C1OC1C1CC1 + ClCl: reverse of the chlorination of a saturated carbon | 116.7
CC(C)(C)C(O)C(O)C1CC1 → CC(C)(C)C1OC1C1CC1 + O: reverse of the opening of the epoxide with water | 77.3
CC(C)(C)C1(Cl)OC1C1CC1 + Cl → CC(C)(C)C1OC1C1CC1 + ClCl: reverse of the chlorination of a saturated carbon | 127.0
CC(C)(C)C1(Cl)OC1[SiH3] + Cl → CC(C)(C)C1OC1[SiH3] + ClCl: reverse of the chlorination of a saturated carbon | 129.8
CC + CC(C)C1OC1[SiH3] → CC(C)(C)C1OC1[SiH3] + C: reverse of the exchange of groups with methane | -19.8
CC(C)(C)C1OC1([SiH3])Cl + Cl → CC(C)(C)C1OC1[SiH3] + ClCl: reverse of the chlorination of a saturated carbon | 121.4
CC(C)(C)C(O)C(O)[SiH3] → CC(C)(C)C1OC1[SiH3] + O: reverse of the opening of the epoxide with water | 68.3
CC(O)C(O)C1CCC1 → CC1OC1C1CCC1 + O: reverse of the opening of the epoxide with water | 87.2
CC1OC1C1CC(Cl)C1 + Cl → CC1OC1C1CCC1 + ClCl: reverse of the chlorination of a saturated carbon | 134.2
CCC(C)C1OC1C → CC1OC1C1CCC1 + [H][H]: reverse of the opening of the four-membered ring with hydrogen | 147.9
ClCC1OC1C1CCC1 + Cl → CC1OC1C1CCC1 + ClCl: reverse of the chlorination of a saturated carbon | 114.1
CC1OC1N(C)CCl + Cl → CC1OC1N(C)C + ClCl: reverse of the chlorination of a saturated carbon | 137.9
CN(C)C1OC1(C)Cl + Cl → CC1OC1N(C)C + ClCl: reverse of the chlorination of a saturated carbon | 132.3
CC(O)C(O)N(C)C → CC1OC1N(C)C + O: reverse of the opening of the epoxide with water | 94.3
CC1(Cl)OC1Oc1ccccc1 + Cl → CC1OC1Oc1ccccc1 + ClCl: reverse of the chlorination of a saturated carbon | 131.6
CC1OC1Oc1cccc([N+](=O)[O-])c1 + O → CC1OC1Oc1ccccc1 + O[N+](=O)[O-]: reverse of the nitration of the aromatic ring with nitric acid | 126.4
ClCC1OC1Oc1ccccc1 + Cl → CC1OC1Oc1ccccc1 + ClCl: reverse of the chlorination of a saturated carbon | 110.8
CC1OC1Oc1ccccc1Cl + Cl → CC1OC1Oc1ccccc1 + ClCl: reverse of the chlorination of the aromatic ring | 115.4
CC1OC1c1ccc(N)cc1 + 2 O → CC1OC1c1ccc([N+](=O)[O-])cc1 + 3 [H][H]: reverse of the reduction of the nitro group with hydrogen | 456.1
CC1OC1(Cl)c1ccc([N+](=O)[O-])cc1 + Cl → CC1OC1c1ccc([N+](=O)[O-])cc1 + ClCl: reverse of the chlorination of a saturated carbon | 124.0
CC(O)C(O)c1ccc([N+](=O)[O-])cc1 → CC1OC1c1ccc([N+](=O)[O-])cc1 + O: reverse of the opening of the epoxide with water | 86.6
CC1(Cl)OC1c1ccc([N+](=O)[O-])cc1 + Cl → CC1OC1c1ccc([N+](=O)[O-])cc1 + ClCl: reverse of the chlorination of a saturated carbon | 129.3